Calculated reaction enthalpies from bond strengths (isolated molecules, 298.15 K, bond dissociation enthalpies in kcal/mol, machine-learned potential, ±0.5 kcal/mol)

CC(=O)OCC(C)Cl + OO (hydrogen peroxide) -> CC(=O)OC(O)C(C)Cl + O (water); broken C-H in CC(=O)OCC(C)Cl 96.8, O-O in OO (hydrogen peroxide) 50.1; formed C-O in CC(=O)OC(O)C(C)Cl 100.0, H-O in O (water) 118.6; ΔH 146.9 - 218.6 = -71.7 kcal/mol